## Torsional profiles of C=C/C=C/C=C/C, calculated (isolated molecules, the rest relaxed at each angle, atoms numbered as in the SMILES, hydrogens last, ±0.4 kJ/mol)

| C1-C2-C3-C4 angle (degrees) | relative energy (kJ/mol) |
| --- | --- |
| 0 | 14.2 |
| 30 | 13.1 |
| 60 | 18.5 |
| 90 | 28.2 |
| 120 | 23.9 |
| 150 | 7.2 |
| 180 | 0.0 |
| 210 | 7.2 |
| 240 | 23.9 |
| 270 | 28.2 |
| 300 | 18.5 |
| 330 | 13.1 |